Calculated reaction enthalpies from bond strengths (gas phase, 298.15 K, bond dissociation enthalpies in kcal/mol, machine-learned potential, ±0.5 kcal/mol):

C#CCC(=O)OCOC + C -> C#CC + COCOC(C)=O; broken C-C in C#CCC(=O)OCOC 118.7, C-H in C 104.7; formed C-C in C#CC 126.2, C-H in COCOC(C)=O 98.5; ΔH 223.4 - 224.7 = -1.3 kcal/mol

C#CCCC(=O)OC + Cl -> COC(=O)Cl + C#CCC; broken C-C in C#CCCC(=O)OC 94.6, Cl-H in Cl 103.0; formed C-Cl in COC(=O)Cl 86.0, C-H in C#CCC 102.4; ΔH 197.6 - 188.4 = 9.2 kcal/mol

C#CCOC(=O)CCO + O -> O=C(CCO)OO + C#CC; broken O-C in C#CCOC(=O)CCO 76.2, O-H in O 118.6; formed O-O in O=C(CCO)OO 46.9, C-H in C#CC 91.5; ΔH 194.8 - 138.4 = 56.4 kcal/mol

C#CCOC(=O)CN + F -> NCF + C#CCOC=O; broken C-C in C#CCOC(=O)CN 87.2, F-H in F 136.3; formed C-F in NCF 113.6, C-H in C#CCOC=O 99.5; ΔH 223.5 - 213.1 = 10.4 kcal/mol

C#CCOC(=O)CO + O -> C#CCO + O=C(O)CO; broken C-O in C#CCOC(=O)CO 77.4, O-H in O 118.6; formed C-O in C#CCO 80.6, O-H in O=C(O)CO 112.6; ΔH 196.0 - 193.2 = 2.8 kcal/mol

C=CCC(=O)OCC + CCl -> CCOC + C=CCC(=O)Cl; broken O-C in C=CCC(=O)OCC 100.0, C-Cl in CCl 83.6; formed O-C in CCOC 83.7, C-Cl in C=CCC(=O)Cl 84.2; ΔH 183.6 - 167.9 = 15.7 kcal/mol